## Electron affinities of radicals (calculated, gas phase, 298.15 K, machine-learned potential, ±0.6 kcal/mol)

{"radical": "N#C[C]1CCCC(c2ccccc2)O1", "anion": "N#C[C-]1CCCC(c2ccccc2)O1", "electron_affinity_kcal_per_mol": 30.5}
{"radical": "CC(=O)OCC(=O)N(C)[CH]C(N)=O", "anion": "CC(=O)OCC(=O)N(C)[CH-]C(N)=O", "electron_affinity_kcal_per_mol": 48.8}
{"radical": "CC(=O)O[CH]C(=O)N(C)CC(N)=O", "anion": "CC(=O)O[CH-]C(=O)N(C)CC(N)=O", "electron_affinity_kcal_per_mol": 49.1}
{"radical": "[CH2]C(=O)OCC(=O)N(C)CC(N)=O", "anion": "[CH2-]C(=O)OCC(=O)N(C)CC(N)=O", "electron_affinity_kcal_per_mol": 55.7}
{"radical": "NCCNC(=O)[N]CCc1ccccc1", "anion": "NCCNC(=O)[N-]CCc1ccccc1", "electron_affinity_kcal_per_mol": 60.4}
{"radical": "NCC[N]C(=O)NCCc1ccccc1", "anion": "NCC[N-]C(=O)NCCc1ccccc1", "electron_affinity_kcal_per_mol": 61.3}
{"radical": "COC(=O)c1cnc([S])cn1", "anion": "COC(=O)c1cnc([S-])cn1", "electron_affinity_kcal_per_mol": 75.7}
{"radical": "CC(=O)OCC(=O)N(C)CC([NH])=O", "anion": "CC(=O)OCC(=O)N(C)CC([NH-])=O", "electron_affinity_kcal_per_mol": 81.4}